Conformers (computed, isolated molecules, atoms numbered as in the SMILES, hydrogens last, ±0.4 kJ/mol):

**C1CC[C@]23CSCC[C@@H]2NCN[C@@H]3C1**

conformer,shape,ΔE (kJ/mol)
1,differs in other angles,0.00
2,differs in other angles,13.55
3,differs in other angles,16.80

**O=C(OCc1ccccc1)[C@H](O)S**

conformer,shape,ΔE (kJ/mol)
1,O1-C2-O3-C4 8°; C2-O3-C4-C5 85°; O3-C4-C5-C6 -94°; O1-C2-C11-O12 18°; C2-C11-O12-H22 -25°; hydrogen bond O12-H···O1 2.13 Å,0.00
2,O1-C2-O3-C4 5°; C2-O3-C4-C5 174°; O3-C4-C5-C6 -62°; O1-C2-C11-O12 28°; C2-C11-O12-H22 -29°; hydrogen bond O12-H···O1 2.16 Å,0.44
3,O1-C2-O3-C4 -1°; C2-O3-C4-C5 -87°; O3-C4-C5-C6 -84°; O1-C2-C11-O12 14°; C2-C11-O12-H22 -26°; hydrogen bond O12-H···O1 2.13 Å,1.71
4,O1-C2-O3-C4 4°; C2-O3-C4-C5 177°; O3-C4-C5-C6 113°; O1-C2-C11-O12 14°; C2-C11-O12-H22 -20°; hydrogen bond O12-H···O1 2.09 Å,3.56
5,O1-C2-O3-C4 2°; C2-O3-C4-C5 177°; O3-C4-C5-C6 99°; O1-C2-C11-O12 18°; C2-C11-O12-H22 -29°; hydrogen bond O12-H···O1 2.16 Å,4.03

**C=CO[C@H](C=O)/C=C/C(C)=O**

conformer,shape,ΔE (kJ/mol)
1,C1-C2-O3-C4 0°; C2-O3-C4-C5 -70°; O3-C4-C5-O6 158°; O3-C4-C7-C8 2°; C7-C8-C9-C10 178°,0.00
2,C1-C2-O3-C4 -7°; C2-O3-C4-C5 -158°; O3-C4-C5-O6 164°; O3-C4-C7-C8 4°; C7-C8-C9-C10 -180°,3.37
3,C1-C2-O3-C4 -1°; C2-O3-C4-C5 -69°; O3-C4-C5-O6 154°; O3-C4-C7-C8 -135°; C7-C8-C9-C10 2°,4.33
4,C1-C2-O3-C4 -1°; C2-O3-C4-C5 -69°; O3-C4-C5-O6 154°; O3-C4-C7-C8 -144°; C7-C8-C9-C10 -180°,5.09
5,C1-C2-O3-C4 0°; C2-O3-C4-C5 -75°; O3-C4-C5-O6 -11°; O3-C4-C7-C8 -141°; C7-C8-C9-C10 0°,9.21

**CN(C#N)C(=O)c1nnon1**

conformer,shape,ΔE (kJ/mol)
1,C1-N2-C5-O6 1°; N2-C5-C7-N8 -149°,0.00
2,C1-N2-C5-O6 -178°; N2-C5-C7-N8 -174°,11.71